Conformers (calculated, gas phase, atoms numbered as in the SMILES, hydrogens last, ±0.1 kcal/mol):

CCOC#C[C@@H]1O[C@@](Cl)([C@@H](F)CCO)[C@](C)(C(F)(F)F)S1:

| conformer | shape | ΔE (kcal/mol) |
| --- | --- | --- |
| 1 | C1-C2-O3-C4 -68°; O7-C8-C10-F11 174°; C8-C10-C12-C13 167°; C10-C12-C13-O14 -63°; C12-C13-O14-H33 -68° | 0.00 |
| 2 | C1-C2-O3-C4 -68°; O7-C8-C10-F11 166°; C8-C10-C12-C13 56°; C10-C12-C13-O14 53°; C12-C13-O14-H33 -81°; hydrogen bond O14-H···O7 2.14 Å | 0.14 |
| 3 | C1-C2-O3-C4 179°; O7-C8-C10-F11 176°; C8-C10-C12-C13 178°; C10-C12-C13-O14 77°; C12-C13-O14-H33 -52° | 0.48 |
| 4 | C1-C2-O3-C4 -178°; O7-C8-C10-F11 -172°; C8-C10-C12-C13 77°; C10-C12-C13-O14 -92°; C12-C13-O14-H33 49°; hydrogen bond O14-H···O7 1.92 Å | 1.20 |
| 5 | C1-C2-O3-C4 178°; O7-C8-C10-F11 175°; C8-C10-C12-C13 172°; C10-C12-C13-O14 -178°; C12-C13-O14-H33 -175° | 1.36 |

CCOC#C[C@@H]1O[C@@](Cl)([C@H](F)CCO)[C@@](C)(C(F)(F)F)S1:

| conformer | shape | ΔE (kcal/mol) |
| --- | --- | --- |
| 1 | C1-C2-O3-C4 64°; O7-C8-C10-F11 -55°; C8-C10-C12-C13 179°; C10-C12-C13-O14 64°; C12-C13-O14-H33 -172° | 0.00 |
| 2 | C1-C2-O3-C4 -178°; O7-C8-C10-F11 59°; C8-C10-C12-C13 179°; C10-C12-C13-O14 63°; C12-C13-O14-H33 -172° | 0.22 |
| 3 | C1-C2-O3-C4 66°; O7-C8-C10-F11 -55°; C8-C10-C12-C13 -178°; C10-C12-C13-O14 60°; C12-C13-O14-H33 66° | 0.38 |
| 4 | C1-C2-O3-C4 70°; O7-C8-C10-F11 58°; C8-C10-C12-C13 177°; C10-C12-C13-O14 63°; C12-C13-O14-H33 -172° | 0.66 |
| 5 | C1-C2-O3-C4 66°; O7-C8-C10-F11 -55°; C8-C10-C12-C13 -180°; C10-C12-C13-O14 176°; C12-C13-O14-H33 175° | 0.91 |

CCOC#C[C@@H]1O[C@](Cl)([C@@H](F)CCO)[C@@](C)(C(F)(F)F)S1:

| conformer | shape | ΔE (kcal/mol) |
| --- | --- | --- |
| 1 | C1-C2-O3-C4 179°; O7-C8-C10-F11 -52°; C8-C10-C12-C13 -47°; C10-C12-C13-O14 -60°; C12-C13-O14-H33 69°; hydrogen bond O14-H···O7 2.22 Å | 0.00 |
| 2 | C1-C2-O3-C4 178°; O7-C8-C10-F11 -64°; C8-C10-C12-C13 -176°; C10-C12-C13-O14 78°; C12-C13-O14-H33 -55° | 0.18 |
| 3 | C1-C2-O3-C4 66°; O7-C8-C10-F11 54°; C8-C10-C12-C13 175°; C10-C12-C13-O14 -66°; C12-C13-O14-H33 173° | 0.31 |
| 4 | C1-C2-O3-C4 66°; O7-C8-C10-F11 -68°; C8-C10-C12-C13 175°; C10-C12-C13-O14 -179°; C12-C13-O14-H33 -69° | 0.66 |
| 5 | C1-C2-O3-C4 178°; O7-C8-C10-F11 -66°; C8-C10-C12-C13 178°; C10-C12-C13-O14 -178°; C12-C13-O14-H33 -175° | 1.11 |